## Binding of pairs of molecules, calculated (gas phase, best geometry found, against the relaxed molecules far apart, ±0.4 kJ/mol)

pair: binding energy (kJ/mol)
- C=NC(=O)CC with fluorobenzene (Fc1ccccc1): 24

25
C=NC(=O)CC and Fc1ccccc1, binding energy 24 kJ/mol
C 1.5488 -0.5989 1.6716
N 2.0636 0.5115 1.3322
C 1.8236 0.9447 0.0032
O 2.1307 0.2783 -0.9571
C 1.2314 2.3260 -0.0706
C 0.9564 2.7801 -1.4908
H 0.9268 -1.1925 1.0015
H 1.7350 -0.9759 2.6710
H 0.3222 2.3263 0.5346
H 1.9265 2.9949 0.4401
H 1.8647 2.7516 -2.0883
H 0.2234 2.1350 -1.9706
H 0.5670 3.7962 -1.4938
F -1.9267 1.1273 -0.1415
C -1.6882 -0.1947 -0.0566
C -0.9932 -0.8115 -1.0800
C -0.7460 -2.1768 -0.9787
C -1.1924 -2.8939 0.1266
C -1.8877 -2.2436 1.1417
C -2.1413 -0.8786 1.0579
H -0.6391 -0.2328 -1.9196
H -0.1941 -2.6733 -1.7631
H -0.9970 -3.9537 0.1984
H -2.2352 -2.7968 2.0022
H -2.6790 -0.3488 1.8299